Vibrations (computed, gas phase, harmonic)

COc1ccc([C@H](C[C@H]2CO2)OC(C)=O)cc1, C13H16O4

Frequencies (harmonic, cm-1): 23, 40, 43, 52, 60, 78, 88, 96, 155, 166, 205, 226, 243, 276, 311, 328, 371, 422, 430, 467, 480, 537, 554, 583, 611, 644, 666, 743, 772, 798, 824, 839, 846, 863, 901, 947, 954, 967, 977, 991, 1030, 1048, 1071, 1082, 1092, 1112, 1126, 1154, 1163, 1181, 1183, 1196, 1213, 1232, 1262, 1273, 1284, 1290, 1300, 1335, 1340, 1378, 1402, 1412, 1454, 1462, 1469, 1480, 1480, 1488, 1507, 1518, 1535, 1557, 1632, 1666, 1802, 3023, 3048, 3064, 3091, 3092, 3106, 3111, 3140, 3149, 3159, 3179, 3180, 3186, 3206, 3206, 3222
Zero-point energy: 170.0 kcal/mol
Entropy at 298.15 K (vibrations below 60 cm^-1 counted as 60): 562.7 J/(mol K)
Rotational constants (GHz): 0.723, 0.246, 0.209

COc1ccc([C@H](C[C@@H]2CO2)OC(C)=O)cc1, C13H16O4

Frequencies (harmonic, cm-1): 24, 33, 41, 47, 58, 82, 88, 106, 143, 159, 204, 243, 274, 287, 292, 304, 376, 421, 426, 460, 515, 522, 561, 569, 614, 642, 675, 735, 756, 792, 825, 831, 848, 875, 922, 949, 953, 973, 978, 997, 1030, 1061, 1072, 1079, 1087, 1114, 1123, 1146, 1163, 1180, 1183, 1194, 1212, 1232, 1245, 1275, 1288, 1292, 1310, 1334, 1337, 1370, 1399, 1411, 1459, 1464, 1479, 1480, 1480, 1488, 1507, 1518, 1536, 1557, 1632, 1664, 1803, 3021, 3044, 3065, 3089, 3090, 3105, 3112, 3140, 3140, 3158, 3175, 3181, 3185, 3206, 3207, 3220
Zero-point energy: 170.0 kcal/mol
Entropy at 298.15 K (vibrations below 60 cm^-1 counted as 60): 561.7 J/(mol K)
Rotational constants (GHz): 0.529, 0.314, 0.227